Calculated conformers (gas phase, atoms numbered as in the SMILES, hydrogens last, ±0.1 kcal/mol):

COC(=O)c1nc(O[C@@H]2CSS[C@@]2(N)NC(C)=O)n(C#N)n1:

conformer  shape                                                                                                                        ΔE (kcal/mol)
1          C1-O2-C3-O4 1°; O2-C3-C5-N6 3°; N6-C7-O8-C9 3°; C7-O8-C9-C10 -76°; S12-C13-N14-H29 174°; hydrogen bond N14-H···O18 2.21 Å    0.00
2          C1-O2-C3-O4 0°; O2-C3-C5-N6 -4°; N6-C7-O8-C9 40°; C7-O8-C9-C10 -96°; S12-C13-N14-H29 -162°                                   0.31
3          C1-O2-C3-O4 -1°; O2-C3-C5-N6 170°; N6-C7-O8-C9 8°; C7-O8-C9-C10 -166°; S12-C13-N14-H29 -59°                                  0.50
4          C1-O2-C3-O4 0°; O2-C3-C5-N6 -5°; N6-C7-O8-C9 -13°; C7-O8-C9-C10 -153°; S12-C13-N14-H29 -173°                                 0.58
5          C1-O2-C3-O4 0°; O2-C3-C5-N6 -180°; N6-C7-O8-C9 3°; C7-O8-C9-C10 -72°; S12-C13-N14-H29 71°; hydrogen bond N14-H···O18 2.17 Å  1.85

COC(=O)c1nc(O[C@@H]2CSS[C@]2(N)NC(C)=O)n(C#N)n1:

conformer  shape                                                                                                                                                             ΔE (kcal/mol)
1          C1-O2-C3-O4 0°; O2-C3-C5-N6 178°; N6-C7-O8-C9 7°; C7-O8-C9-C10 -72°; S12-C13-N14-H29 49°; hydrogen bond N14-H···O18 2.04 Å                                        0.00
2          C1-O2-C3-O4 -1°; O2-C3-C5-N6 170°; N6-C7-O8-C9 -18°; C7-O8-C9-C10 -151°; S12-C13-N14-H29 -77°; hydrogen bond N14-H···O18 2.13 Å; hydrogen bond N15-H···N6 1.95 Å  0.02
3          C1-O2-C3-O4 -1°; O2-C3-C5-N6 -4°; N6-C7-O8-C9 50°; C7-O8-C9-C10 -157°; S12-C13-N14-H29 -72°; hydrogen bond N14-H···O18 2.08 Å                                     0.83
4          C1-O2-C3-O4 1°; O2-C3-C5-N6 -168°; N6-C7-O8-C9 6°; C7-O8-C9-C10 54°; S12-C13-N14-H29 -74°; hydrogen bond N14-H···O18 2.04 Å; hydrogen bond N15-H···N6 2.02 Å      1.48
5          C1-O2-C3-O4 0°; O2-C3-C5-N6 -1°; N6-C7-O8-C9 3°; C7-O8-C9-C10 -72°; S12-C13-N14-H29 -161°                                                                         2.12

c1ccc(-c2ccc(C3CC3)cc2)cc1:

conformer  shape                               ΔE (kcal/mol)
1          C3-C4-C5-C6 38°; C7-C8-C9-C10 -32°  0.00
2          C3-C4-C5-C6 39°; C7-C8-C9-C10 56°   0.95

Clc1ccc(-c2ccco2)s1:

conformer  shape             ΔE (kcal/mol)
1          C4-C5-C6-C7 179°  0.00
2          C4-C5-C6-C7 0°    0.29

COc1cc(N(C)C)nc(CN)n1:

conformer  shape                                                                          ΔE (kcal/mol)
1          C1-O2-C3-C4 -180°; C4-C5-N6-C7 9°; N9-C10-C11-N12 143°; C10-C11-N12-H26 -64°   0.00
2          C1-O2-C3-C4 179°; C4-C5-N6-C7 -9°; N9-C10-C11-N12 166°; C10-C11-N12-H26 50°    0.09
3          C1-O2-C3-C4 -178°; C4-C5-N6-C7 10°; N9-C10-C11-N12 147°; C10-C11-N12-H26 47°   0.79
4          C1-O2-C3-C4 179°; C4-C5-N6-C7 -166°; N9-C10-C11-N12 -30°; C10-C11-N12-H26 44°  0.82
5          C1-O2-C3-C4 180°; C4-C5-N6-C7 -10°; N9-C10-C11-N12 148°; C10-C11-N12-H26 164°  0.85

O=C(O)CCSC(=O)CCc1ccccc1:

conformer  shape                                                                                                                      ΔE (kcal/mol)
1          O1-C2-O3-H17 2°; O1-C2-C4-C5 15°; C2-C4-C5-S6 68°; C4-C5-S6-C7 78°; C5-S6-C7-O8 4°                                         0.00
2          O1-C2-O3-H17 -6°; O1-C2-C4-C5 134°; C2-C4-C5-S6 -56°; C4-C5-S6-C7 121°; C5-S6-C7-O8 7°                                     0.65
3          O1-C2-O3-H17 1°; O1-C2-C4-C5 15°; C2-C4-C5-S6 68°; C4-C5-S6-C7 82°; C5-S6-C7-O8 -2°                                        0.95
4          O1-C2-O3-H17 -1°; O1-C2-C4-C5 137°; C2-C4-C5-S6 -59°; C4-C5-S6-C7 -77°; C5-S6-C7-O8 -2°                                    1.18
5          O1-C2-O3-H17 -179°; O1-C2-C4-C5 -117°; C2-C4-C5-S6 -141°; C4-C5-S6-C7 72°; C5-S6-C7-O8 2°; hydrogen bond O3-H···O8 1.85 Å  1.57